Enthalpies of isomers (calculated, isolated molecules, 298.15 K):

C15H12FN (±1.1 kJ/mol):

{"isomer": "Fc1ccc(/C=C/C=N/c2ccccc2)cc1", "relative_enthalpy_kj_per_mol": 0.0}
{"isomer": "Fc1ccc(/C=C\\C=N\\c2ccccc2)cc1", "relative_enthalpy_kj_per_mol": 12.7}
{"isomer": "Fc1ccc(/C=C\\C=N/c2ccccc2)cc1", "relative_enthalpy_kj_per_mol": 22.2}
{"isomer": "Fc1ccc(/C=C/C=N\\c2ccccc2)cc1", "relative_enthalpy_kj_per_mol": 9.9}

C14H25N5O (±1.3 kJ/mol):

{"isomer": "CC(C)(C)N1CC[C@@H]2O[C@@H](CNc3nc[nH]n3)C[C@@H]2C1", "relative_enthalpy_kj_per_mol": 1.1}
{"isomer": "CC(C)(C)N1CC[C@@H]2O[C@@H](CNc3nc[nH]n3)C[C@H]2C1", "relative_enthalpy_kj_per_mol": 11.0}
{"isomer": "CC(C)(C)N1CC[C@@H]2O[C@H](CNc3nc[nH]n3)C[C@H]2C1", "relative_enthalpy_kj_per_mol": 9.3}
{"isomer": "CC(C)(C)N1CC[C@@H]2O[C@H](CNc3nc[nH]n3)C[C@@H]2C1", "relative_enthalpy_kj_per_mol": 0.0}

C12H15ClN2O (±1.1 kJ/mol):

{"isomer": "O/N=C\\[C@@H]1C[C@@H](NCc2ccccc2)[C@H]1Cl", "relative_enthalpy_kj_per_mol": 6.0}
{"isomer": "O/N=C/[C@@H]1C[C@H](NCc2ccccc2)[C@@H]1Cl", "relative_enthalpy_kj_per_mol": 3.1}
{"isomer": "O/N=C/[C@@H]1C[C@@H](NCc2ccccc2)[C@@H]1Cl", "relative_enthalpy_kj_per_mol": 6.4}
{"isomer": "O/N=C/[C@@H]1C[C@H](NCc2ccccc2)[C@H]1Cl", "relative_enthalpy_kj_per_mol": 0.0}

C11H15BrOS (±3 kJ/mol):

{"isomer": "C[S@@](=O)CC[C@@H](Br)Cc1ccccc1", "relative_enthalpy_kj_per_mol": 56.4}
{"isomer": "OCCc1csc2c1CCC[C@@H](Br)C2", "relative_enthalpy_kj_per_mol": 0.0}

C8H17N3O2S2 (±1 kJ/mol):

{"isomer": "NN[C@@]12CCC[C@H]1CCS[C@@H]2S(N)(=O)=O", "relative_enthalpy_kj_per_mol": 13.1}
{"isomer": "NN[C@@]12CCC[C@@H]1CCS[C@@H]2S(N)(=O)=O", "relative_enthalpy_kj_per_mol": 18.6}
{"isomer": "NN[C@@]12CCC[C@H]1CCS[C@H]2S(N)(=O)=O", "relative_enthalpy_kj_per_mol": 20.5}
{"isomer": "NN[C@@]12CCC[C@@H]1CCS[C@H]2S(N)(=O)=O", "relative_enthalpy_kj_per_mol": 0.0}

C8H4FN7O4 (±4 kJ/mol):

{"isomer": "O=[N+]([O-])c1nocc1/N=C/c1nnc(/C=N/O)nc1F", "relative_enthalpy_kj_per_mol": 368.5}
{"isomer": "O=C(OC(=O)n1nnc(F)n1)c1nnc2c(n1)C[C@@H]2O", "relative_enthalpy_kj_per_mol": 0.0}

C10H20O2Si (±1 kJ/mol):

{"isomer": "COC(=O)[C@@H]1CC[C@H]([Si](C)(C)C)C1", "relative_enthalpy_kj_per_mol": 0.0}
{"isomer": "COC(=O)[C@@H]1CC[C@@H]([Si](C)(C)C)C1", "relative_enthalpy_kj_per_mol": 0.6}

C13H19N7O3 (±1.4 kJ/mol):

{"isomer": "C[C@@](NC(=O)[C@@H]1CCCNC1)(c1nnn(CO)n1)c1ncco1", "relative_enthalpy_kj_per_mol": 0.0}
{"isomer": "C[C@@](NC(=O)[C@H]1CCCNC1)(c1nnn(CO)n1)c1ncco1", "relative_enthalpy_kj_per_mol": 1.1}